Relaxed molecules: computed positions (Å); atoms in no particular order

atom x y z
H1 -1.965 -0.492 0.918
H2 -2.039 -0.435 -0.841
C3 0.559 0.218 -1.376
H4 -1.146 0.455 2.497
H5 1.190 1.547 0.778
H6 -1.126 -1.702 -0.044
C7 0.295 0.961 0.963
C8 -0.277 1.087 2.340
C9 -0.162 0.220 -0.054
H10 -0.132 0.548 -2.158
H11 1.656 -1.097 -2.706
H12 0.470 0.817 3.089
C13 -1.389 -0.645 0.011
C14 1.121 -1.150 -1.759
H15 1.815 -1.505 -0.996
H16 -0.567 2.119 2.543
H17 1.370 0.947 -1.340
H18 0.331 -1.892 -1.865

Bonds of each atom but hydrogen, with their lengths:
C3: C9 1.506, H10 1.094, C14 1.528, H17 1.091
C7: H5 1.086, C8 1.496, C9 1.339
C8: H4 1.086, C7 1.496, H12 1.092, H16 1.091
C9: C3 1.506, C7 1.339, C13 1.503
C13: H1 1.085, H2 1.092, H6 1.091, C9 1.503
C14: C3 1.528, H11 1.089, H15 1.091, H18 1.089

Double bond: C7=C9

SMILES: C/C=C(\C)CC

Atoms in the order of the SMILES: C8, C7, C9, C13, C3, C14

atom x y z
C1 -0.359 -1.550 0.287
C2 0.830 -1.653 -1.992
C3 0.984 1.760 0.903
H4 2.089 3.233 1.105
C5 -1.421 0.653 0.916
H6 -2.071 2.641 1.431
H7 1.399 -2.556 -1.772
H8 0.539 -2.043 0.654
H9 -1.247 -1.997 0.726
N10 0.937 0.463 0.621
H11 0.633 -1.595 -3.058
H12 -2.401 0.203 0.912
N13 -0.030 2.568 1.198
O14 -1.541 -1.828 -1.761
O15 2.206 2.303 0.883
C16 -1.235 1.995 1.197
C17 -0.462 -1.699 -1.229
H18 1.431 -0.809 -1.656
C19 -0.278 -0.091 0.636

Bonds of each atom but hydrogen, with their lengths:
C1: H8 1.088, H9 1.087, C17 1.527, C19 1.502
C2: H7 1.090, H11 1.086, C17 1.501, H18 1.089
C3: N10 1.328, N13 1.330, O15 1.337
C5: H12 1.078, C16 1.384, C19 1.392
N10: C3 1.328, C19 1.335
N13: C3 1.330, C16 1.334
O14: C17 1.210
O15: C3 1.337, H4 0.963
C16: C5 1.384, H6 1.082, N13 1.334
C17: C1 1.527, C2 1.501, O14 1.210
C19: C1 1.502, C5 1.392, N10 1.335

Double bond: O14=C17
Aromatic bonds: C3:N10, C3:N13, C5:C16, C5:C19, N10:C19, N13:C16

SMILES: CC(=O)Cc1ccnc(O)n1

Atoms in the order of the SMILES: C2, C17, O14, C1, C19, C5, C16, N13, C3, O15, N10

atom x y z
H1 -1.735 0.976 1.939
H2 0.062 0.942 -1.498
H3 2.618 -1.263 0.626
C4 1.955 -1.995 -1.216
C5 2.356 -0.881 -0.361
H6 -2.262 2.069 0.643
C7 1.752 1.219 0.675
N8 1.615 -2.888 -1.867
H9 -0.569 2.044 1.136
H10 -2.215 -1.090 -1.078
C11 1.240 0.169 -0.245
H12 -2.732 -0.912 0.614
H13 -0.199 -1.395 -0.212
C14 -2.400 -0.372 -0.282
C15 -0.068 -0.443 0.300
O16 1.007 0.702 -1.513
H17 3.237 -0.403 -0.785
H18 0.019 -0.636 1.377
N19 -1.195 0.411 -0.036
H20 -3.200 0.296 -0.596
N21 2.164 2.017 1.404
C22 -1.450 1.427 0.979

Bonds of each atom but hydrogen, with their lengths:
C4: C5 1.460, N8 1.156
C5: H3 1.090, C4 1.460, C11 1.537, H17 1.088
C7: C11 1.487, N21 1.157
N8: C4 1.156
C11: C5 1.537, C7 1.487, C15 1.544, O16 1.395
C14: H10 1.088, H12 1.098, N19 1.458, H20 1.088
C15: C11 1.544, H13 1.089, H18 1.098, N19 1.453
O16: H2 0.975, C11 1.395
N19: C14 1.458, C15 1.453, C22 1.459
N21: C7 1.157
C22: H1 1.098, H6 1.088, H9 1.087, N19 1.459

Triple bonds: C4#N8, C7#N21

SMILES: CN(C)C[C@@](O)(C#N)CC#N

Atoms in the order of the SMILES: C14, N19, C22, C15, C11, O16, C7, N21, C5, C4, N8

atom x y z
H1 0.529 0.662 -2.202
H2 2.873 -2.113 1.150
H3 -3.865 0.000 -0.247
C4 1.037 0.054 -1.466
H5 -0.425 0.110 2.305
H6 -1.590 -1.566 -0.794
C7 -1.949 -0.167 0.819
C8 4.519 -0.877 -0.543
N9 5.675 -0.945 -0.548
H10 -1.889 1.051 2.551
C11 0.972 -1.430 0.420
H12 2.995 0.523 -2.222
H13 -2.367 0.258 -2.231
H14 -3.239 1.584 0.267
H15 -0.348 2.576 1.857
H16 -2.358 -1.006 1.383
H17 -1.397 1.437 -1.315
C18 -1.206 -0.588 -0.492
H19 0.407 -1.986 1.156
H20 0.221 1.668 0.644
C21 0.291 -0.646 -0.518
C22 3.087 -0.798 -0.534
C23 2.423 -0.018 -1.482
C24 -1.973 0.517 -1.250
C25 -2.966 0.587 -0.070
N26 -0.622 1.906 1.152
C27 -1.182 0.714 1.790
C28 2.354 -1.507 0.421

Bonds of each atom but hydrogen, with their lengths:
C4: H1 1.081, C21 1.395, C23 1.388
C7: H16 1.091, C18 1.565, C25 1.547, C27 1.519
C8: N9 1.158, C22 1.434
N9: C8 1.158
C11: H19 1.082, C21 1.399, C28 1.384
C18: H6 1.093, C7 1.565, C21 1.498, C24 1.544
C21: C4 1.395, C11 1.399, C18 1.498
C22: C8 1.434, C23 1.396, C28 1.397
C23: C4 1.388, H12 1.080, C22 1.396
C24: H13 1.088, H17 1.087, C18 1.544, C25 1.544
C25: H3 1.088, C7 1.547, H14 1.087, C24 1.544
N26: H15 1.010, H20 1.013, C27 1.463
C27: H5 1.097, C7 1.519, H10 1.092, N26 1.463
C28: H2 1.081, C11 1.384, C22 1.397

Triple bond: C8#N9
Aromatic bonds: C4:C21, C4:C23, C11:C21, C11:C28, C22:C23, C22:C28

SMILES: N#Cc1ccc([C@@H]2CC[C@@H]2CN)cc1

Atoms in the order of the SMILES: N9, C8, C22, C23, C4, C21, C18, C24, C25, C7, C27, N26, C11, C28

atom x y z
H1 -1.245 -0.602 0.250
C2 1.052 -0.324 1.609
H3 -0.758 -1.116 2.611
C4 1.848 -1.196 -2.472
C5 -2.398 1.074 0.842
H6 2.110 -0.537 -3.297
C7 -0.070 0.664 1.479
H8 0.171 0.088 3.615
H9 0.168 1.086 -2.848
H10 -2.791 0.637 1.777
H11 2.159 -2.214 -2.691
C12 -1.095 0.471 0.374
C13 -0.640 1.101 -0.906
O14 -2.983 1.976 0.290
H15 2.288 -0.851 -1.539
C16 -0.119 0.504 -1.980
O17 -0.209 -2.007 -1.039
H18 1.052 -1.145 0.905
H19 2.021 0.052 1.902
H20 -0.738 2.180 -0.949
H21 0.163 1.697 1.709
S22 0.060 -1.235 -2.277
C23 -0.049 -0.301 2.633

Bonds of each atom but hydrogen, with their lengths:
C2: C7 1.501, H18 1.082, H19 1.080, C23 1.504
C4: H6 1.088, H11 1.087, H15 1.088, S22 1.799
C5: H10 1.104, C12 1.510, O14 1.209
C7: C2 1.501, C12 1.520, H21 1.084, C23 1.504
C12: H1 1.091, C5 1.510, C7 1.520, C13 1.497
C13: C12 1.497, C16 1.335, H20 1.084
O14: C5 1.209
C16: H9 1.084, C13 1.335, S22 1.773
O17: S22 1.484
S22: C4 1.799, C16 1.773, O17 1.484
C23: C2 1.504, H3 1.080, C7 1.504, H8 1.079

Double bonds: C5=O14, C13=C16, O17=S22

SMILES: C[S@@](=O)/C=C\[C@H](C=O)C1CC1

Atoms in the order of the SMILES: C4, S22, O17, C16, C13, C12, C5, O14, C7, C23, C2

atom x y z
C1 0.318 -0.471 0.093
H2 2.524 0.312 -1.444
C3 0.580 0.760 -0.676
F4 -0.962 -2.808 1.793
C5 -1.466 -1.592 1.625
H6 2.539 1.159 0.086
F7 -2.784 -1.662 1.754
C8 -0.429 1.525 -1.111
H9 -1.464 1.256 -0.962
H10 -0.227 2.446 -1.639
F11 -0.994 -0.795 2.583
C12 2.026 1.094 -0.872
O13 -1.883 -1.113 -0.677
O14 1.195 -1.126 0.618
C15 -1.104 -1.022 0.231
H16 2.129 2.039 -1.399

Bonds of each atom but hydrogen, with their lengths:
C1: C3 1.475, O14 1.214, C15 1.531
C3: C1 1.475, C8 1.339, C12 1.497
F4: C5 1.327
C5: F4 1.327, F7 1.326, F11 1.333, C15 1.549
F7: C5 1.326
C8: C3 1.339, H9 1.080, H10 1.081
F11: C5 1.333
C12: H2 1.089, C3 1.497, H6 1.089, H16 1.087
O13: C15 1.200
O14: C1 1.214
C15: C1 1.531, C5 1.549, O13 1.200

Double bonds: C1=O14, C3=C8, O13=C15

SMILES: C=C(C)C(=O)C(=O)C(F)(F)F

Atoms in the order of the SMILES: C8, C3, C12, C1, O14, C15, O13, C5, F11, F4, F7